# Computed geometry (isolated molecules, Å, at the energy minimum)

## CC/C=C/C=C/S(C)(=O)=O, C7H12O2S

22
CC/C=C/C=C/S(C)(=O)=O C7H12O2S
O -2.895 0.118 1.963
C 2.736 1.171 -1.247
O -2.735 -2.348 2.260
H 2.985 0.215 -1.710
H 1.074 -0.989 -0.871
C 3.859 1.615 -0.311
H 4.016 0.880 0.477
S -2.741 -1.196 1.408
C 0.717 -0.072 -0.414
H -0.895 0.792 0.770
H -3.850 -2.367 -0.310
H 3.616 2.566 0.161
H -1.001 -2.197 0.055
C -0.538 -0.122 0.309
H 4.794 1.738 -0.855
H -4.950 -1.471 0.770
H 1.055 1.957 -0.056
H 2.636 1.901 -2.054
H -4.020 -0.587 -0.477
C -4.018 -1.428 0.210
C -1.276 -1.229 0.454
C 1.432 1.056 -0.532

Rotational constants (GHz): 3.579, 0.364, 0.361

## CC/C=C\C=C\c1ccncc1, C11H13N

25
CC/C=C\C=C\c1ccncc1 C11H13N
H 0.442 2.284 -0.561
C -2.037 -1.440 3.500
C 0.412 1.203 -0.652
C 0.101 0.476 0.437
H -0.713 1.026 3.732
H -0.382 -1.587 2.126
C 1.441 1.043 -4.248
C 0.685 -0.685 -2.305
C -0.633 -1.052 3.040
H 0.077 -0.603 0.367
C 1.125 1.545 -2.992
C 1.019 -1.087 -3.588
H 0.982 -2.136 -3.853
C -0.509 0.427 2.850
C -0.200 1.082 1.718
H 0.090 -1.370 3.796
H -2.300 -0.920 4.420
H 1.184 2.609 -2.806
N 1.396 -0.252 -4.564
C 0.736 0.673 -1.975
H -0.166 2.165 1.747
H 1.746 1.715 -5.040
H -2.105 -2.511 3.687
H -2.776 -1.177 2.745
H 0.385 -1.429 -1.581

Rotational constants (GHz): 2.694, 0.334, 0.303

## CN(C)/C=C/C=C\C#N, C7H10N2

19
CN(C)/C=C/C=C\C#N C7H10N2
H 0.989 1.386 -1.598
C -1.585 0.208 -2.365
H -1.382 -0.137 -3.376
C 0.179 -0.173 0.838
C -0.719 -0.292 -0.172
C 0.822 0.350 -1.911
H 0.244 -0.579 4.263
H 0.893 0.292 -2.994
C 0.605 -0.363 3.270
C -0.205 -0.449 2.191
N -0.475 -0.136 -1.501
H -1.763 1.288 -2.394
H -1.233 -0.748 2.364
H 1.200 0.127 0.649
H -2.488 -0.282 -2.007
H 1.604 -0.271 -1.479
N 3.083 0.330 3.019
H -1.742 -0.567 0.061
C 1.972 0.018 3.143

Rotational constants (GHz): 3.874, 0.698, 0.599